**Enthalpies of homolysis of C=CC=C=CCCN (calculated, isolated molecules, 298.15 K, some bonds left out, from a machine-learned potential, ±0.5 kcal/mol)**

bond	radicals formed	enthalpy of homolysis (kcal/mol)
C-H	[CH]=CC=C=CCCN + hydrogen atom ([H])	111.9
N-H	C=CC=C=CCC[NH] + hydrogen atom ([H])	99.4
C-C	vinyl radical ([CH]=C) + [CH]=C=CCCN	93.1
C-H	C=CC=C=CC[CH]N + hydrogen atom ([H])	91.9
C-H	C=CC=C=C[CH]CN + hydrogen atom ([H])	86.9
C-H	C=C[C]=C=CCCN + hydrogen atom ([H])	85.6
C-N	[CH2]CC=C=CC=C + amino radical ([NH2])	85.6
C-H	C=CC=C=[C]CCN + hydrogen atom ([H])	80.4
C-C	[CH]=C=CC=C + [CH2]CN	73.0
C-C	[CH2]C=C=CC=C + [CH2]N	69.7